**Conformers (computed, isolated molecules, atoms numbered as in the SMILES, hydrogens last, from a machine-learned potential, ±0.4 kJ/mol)**

CP(C)N(S)C(=O)O

conformer: shape, ΔE (kJ/mol)
1: C1-P2-N4-S5 131°; P2-N4-S5-H15 -93°; P2-N4-C6-O7 -4°; N4-C6-O8-H16 179°, 0.0
2: C1-P2-N4-S5 51°; P2-N4-S5-H15 179°; P2-N4-C6-O7 -180°; N4-C6-O8-H16 -180°, 6.5
3: C1-P2-N4-S5 -53°; P2-N4-S5-H15 178°; P2-N4-C6-O7 -180°; N4-C6-O8-H16 0°, 8.5
4: C1-P2-N4-S5 128°; P2-N4-S5-H15 -179°; P2-N4-C6-O7 180°; N4-C6-O8-H16 180°, 11.0

NC(=O)C[C@@H](N=O)OC(F)(F)F

1: H13-N1-C2-O3 4°; N1-C2-C4-C5 142°; C2-C4-C5-N6 162°; C4-C5-N6-O7 120°; C4-C5-O8-C9 147°, 0.0
2: H13-N1-C2-O3 -6°; N1-C2-C4-C5 -143°; C2-C4-C5-N6 70°; C4-C5-N6-O7 128°; C4-C5-O8-C9 142°, 4.0
3: H13-N1-C2-O3 177°; N1-C2-C4-C5 -34°; C2-C4-C5-N6 -59°; C4-C5-N6-O7 123°; C4-C5-O8-C9 143°; hydrogen bond N1-H···O8 2.10 Å, 7.1

COC/C=C\[C@@H](O)[N+](=O)[O-]

1: C1-O2-C3-C4 -70°; O2-C3-C4-C5 -44°; C4-C5-C6-O7 -14°; C5-C6-O7-H19 51°; C5-C6-N8-O9 -99°; hydrogen bond O7-H···O2 1.73 Å, 0.0
2: C1-O2-C3-C4 -177°; O2-C3-C4-C5 -59°; C4-C5-C6-O7 0°; C5-C6-O7-H19 46°; C5-C6-N8-O9 75°; hydrogen bond O7-H···O2 1.78 Å, 5.3
3: C1-O2-C3-C4 -176°; O2-C3-C4-C5 -144°; C4-C5-C6-O7 155°; C5-C6-O7-H19 75°; C5-C6-N8-O9 82°, 11.2
4: C1-O2-C3-C4 178°; O2-C3-C4-C5 -6°; C4-C5-C6-O7 131°; C5-C6-O7-H19 68°; C5-C6-N8-O9 90°, 13.0
5: C1-O2-C3-C4 -73°; O2-C3-C4-C5 125°; C4-C5-C6-O7 130°; C5-C6-O7-H19 65°; C5-C6-N8-O9 89°, 13.7

NS(=O)(=O)[C@@H]1C[C@@H]2CN[C@@H]2CN1

1: H13-N1-S2-O3 41°; N1-S2-C5-C6 59°, 0.0
2: H13-N1-S2-O3 118°; N1-S2-C5-C6 53°, 4.5
3: H13-N1-S2-O3 -129°; N1-S2-C5-C6 -66°, 4.9
4: H13-N1-S2-O3 110°; N1-S2-C5-C6 62°, 10.7
5: H13-N1-S2-O3 1°; N1-S2-C5-C6 -73°, 11.7

NS(=O)(=O)[C@@H]1C[C@@H]2CN[C@H]2CN1

1: H13-N1-S2-O3 58°; N1-S2-C5-C6 -172°; S2 on C5 equatorial; C8 on C7 equatorial; N9 on C10 equatorial, 0.0
2: H13-N1-S2-O3 19°; N1-S2-C5-C6 -165°; S2 on C5 equatorial; C8 on C7 equatorial; N9 on C10 equatorial, 3.3
3: H13-N1-S2-O3 117°; N1-S2-C5-C6 58°; S2 on C5 equatorial; C8 on C7 equatorial; N9 on C10 equatorial, 3.3
4: H13-N1-S2-O3 133°; N1-S2-C5-C6 -69°; S2 on C5 equatorial; C8 on C7 equatorial; N9 on C10 equatorial, 8.9
5: H13-N1-S2-O3 129°; N1-S2-C5-C6 173°; S2 on C5 equatorial; C8 on C7 equatorial; N9 on C10 equatorial, 9.5

NS(=O)(=O)[C@@H]1C[C@H]2CN[C@@H]2CN1

1: H13-N1-S2-O3 -134°; N1-S2-C5-C6 -175°; S2 on C5 axial; C8 on C7 equatorial; N9 on C10 equatorial, 0.0
2: H13-N1-S2-O3 -1°; N1-S2-C5-C6 64°; S2 on C5 axial; C8 on C7 equatorial; N9 on C10 equatorial, 5.2
3: H13-N1-S2-O3 -41°; N1-S2-C5-C6 -175°, 10.7
4: H13-N1-S2-O3 -10°; N1-S2-C5-C6 -174°; S2 on C5 axial; C8 on C7 equatorial; N9 on C10 equatorial, 10.8
5: H13-N1-S2-O3 153°; N1-S2-C5-C6 -168°, 13.4